Isomers, calculated (isolated molecules, 298.15 K, machine-learned potential, ±0.9 kJ/mol)

C10H10BrFO:

isomer: relative enthalpy (kJ/mol)
Fc1ccc([C@H](Br)C[C@H]2CO2)cc1: 0
Fc1ccc([C@H](Br)C[C@@H]2CO2)cc1: 0

C7H9ClO3:

O=C(O)[C@H]1C[C@H](Cl)CCC1=O: 0
O=C(O)[C@H]1C[C@@H](Cl)CCC1=O: 6

C9H12O3:

C=C(C)/C=C/[C@H](C=O)CC(=O)O: 0
C=C(C)/C=C\[C@H](C=O)CC(=O)O: 17

C4H6F2O:

O[C@H](F)/C=C/CF: 0
O[C@H](F)/C=C\CF: 12